## Calculated acidities of CC(C)(C)CSCC#N (isolated molecules, 298.15 K, machine-learned potential, ±0.02 eV)

ion formed	atom	deprotonation enthalpy (eV)
CC(C)(C)CS[CH-]C#N	C	15.463